# Computed geometry and vibrations of C1CNC[C@H]2NCCC[C@@H]2C1, C9H18N2 (isolated molecules, Å, at the energy minimum)

Harmonic vibrations (cm^-1): 103, 111, 169, 209, 278, 314, 338, 348, 375, 425, 448, 490, 517, 558, 589, 748, 750, 802, 843, 861, 875, 900, 909, 946, 990, 996, 1016, 1033, 1058, 1090, 1108, 1138, 1153, 1158, 1169, 1183, 1207, 1234, 1249, 1253, 1283, 1304, 1307, 1334, 1349, 1353, 1370, 1380, 1383, 1390, 1394, 1395, 1402, 1435, 1481, 1484, 1486, 1489, 1496, 1498, 1502, 1504, 1513, 2908, 2957, 2977, 3003, 3010, 3016, 3023, 3025, 3032, 3061, 3064, 3070, 3072, 3083, 3086, 3093, 3484, 3563
Zero-point energy: 170.1 kcal/mol
Entropy at 298.15 K (vibrations below 60 cm^-1 counted as 60): 399.7 J/(mol K)
Rotational constants (GHz): 2.007, 0.838, 0.640

29
C9H18N2
H -1.549 1.679 0.865
H -2.410 0.822 2.862
C -2.172 -0.890 1.551
H -0.970 -0.209 -0.898
C -1.052 -1.558 0.769
N 1.914 1.346 -0.936
H -0.920 -0.078 3.098
H 0.696 -1.108 -2.913
N -0.895 1.240 1.505
H 0.625 -2.360 -0.911
H 1.728 -1.297 -0.069
H 2.349 -1.187 -2.334
H -0.341 -2.007 1.474
C 1.365 -0.765 -2.120
H 1.210 2.469 0.668
H 0.914 0.240 1.440
H 2.129 1.042 -2.988
C -1.616 0.288 2.339
C -0.284 -0.579 -0.123
C 0.826 1.755 -0.060
H -2.940 -0.527 0.861
H 0.461 1.168 -2.453
C 0.894 -1.310 -0.774
H -1.440 -2.374 0.156
C 1.446 0.758 -2.187
H 2.479 2.157 -1.139
C 0.177 0.622 0.723
H 0.031 2.267 -0.629
H -2.654 -1.604 2.222